**Enthalpies of isomers of C13H15NO2 (calculated, gas phase, 298.15 K, ±1.1 kJ/mol)**

isomer                    relative enthalpy (kJ/mol)
CC#CC/N=C(\COc1ccccc1)OC  0.0
CC#CC/N=C(/COc1ccccc1)OC  14.2